**Electron affinities of radicals (computed, isolated molecules, 298.15 K, from a machine-learned potential, ±0.02 eV)**

{"radical": "[CH2]C(=O)OCNC(=O)OCN", "anion": "[CH2-]C(=O)OCNC(=O)OCN", "electron_affinity_ev": 2.166}
{"radical": "CC(=O)OC[N]C(=O)OCN", "anion": "CC(=O)OC[N-]C(=O)OCN", "electron_affinity_ev": 3.167}